## Bonds broken and formed, calculated (gas phase, 298.15 K, bond dissociation enthalpies in kcal/mol, from a machine-learned potential, ±0.4 kcal/mol)

CO[SiH2]CO + hydrogen peroxide (OO) → CO[SiH2]C(O)O + water (O): ΔH -68.9 kcal/mol
  broken: C-H in CO[SiH2]CO 89.1, O-O in hydrogen peroxide (OO) 50.1
  formed: C-O in CO[SiH2]C(O)O 89.5, H-O in water (O) 118.6